Bond dissociation enthalpies of C#CCC=COCC=C, computed (gas phase, 298.15 K, ±0.5 kcal/mol)

bond: radicals formed, bond dissociation enthalpy (kcal/mol)
- C-C: [C]#C + [CH2]C=COCC=C, 108.4
- C-C: C#C[CH2] + [CH]=COCC=C, 89.6
- C-O: [CH]=CCC#C + C=CC[O], 100.7
- C-O: C#CCC=C[O] + [CH2]C=C, 47.3
- C-C: C#CCC=CO[CH2] + [CH]=C, 98.2
- C-H: [C]#CCC=COCC=C + [H], 133.1
- C-H: C#C[CH]C=COCC=C + [H], 78.1
- C-H: C#CC[C]=COCC=C + [H], 110.9
- C-H: C#CCC=[C]OCC=C + [H], 109.4
- C-H: C#CCC=CO[CH]C=C + [H], 81.9
- C-H: C#CCC=COC[C]=C + [H], 108.9
- C-H: [CH]=CCOC=CCC#C + [H], 111.6